Geometry, calculated (isolated molecules, Å, at the energy minimum):

**COC(=O)C(F)(F)C(F)(F)[C@@H]1CCN1, C7H9F4NO2**

Rotational constants (GHz): 0.883, 0.677, 0.488

23
COC(=O)C(F)(F)C(F)(F)[C@@H]1CCN1
C 2.0457 1.5624 -1.8650
O 1.4887 0.2797 -1.5348
C 0.2415 0.1184 -1.9710
O -0.3788 0.8923 -2.6386
C -0.3439 -1.2273 -1.5092
F -1.1314 -1.6938 -2.4885
F 0.6404 -2.1278 -1.2982
C -1.1748 -1.1237 -0.2157
F -2.1658 -0.2393 -0.4410
F -1.7487 -2.3356 -0.0150
C -0.3893 -0.7647 1.0259
C -1.2284 -0.4373 2.2753
C -0.3025 0.7816 2.4442
N 0.1526 0.6065 1.0414
H 2.0665 1.6931 -2.9427
H 1.4427 2.3466 -1.4147
H 3.0495 1.5561 -1.4575
H 0.3466 -1.5526 1.1967
H -2.2467 -0.1594 2.0222
H -1.2282 -1.1789 3.0661
H 0.4843 0.6046 3.1793
H -0.7718 1.7430 2.6378
H 1.1521 0.6560 0.9032

**COC(=O)C(F)(F)[C@@H]1CC[C@@H](Cl)CO1, C8H11ClF2O3**

Rotational constants (GHz): 1.279, 0.347, 0.329

25
COC(=O)C(F)(F)[C@@H]1CC[C@@H](Cl)CO1
C -1.3850 3.7393 0.4268
O -0.5360 2.7319 -0.1456
C 0.0691 1.9523 0.7473
O -0.0649 2.0129 1.9367
C 0.9466 0.9165 0.0281
F 1.6613 0.2603 0.9711
F 1.8362 1.5739 -0.7514
C 0.1233 -0.0445 -0.8335
C -0.9330 -0.8122 -0.0410
C -0.3472 -1.9997 0.7144
C 0.4998 -2.8508 -0.2153
Cl -0.5475 -3.6914 -1.4107
C 1.5270 -1.9974 -0.9296
O 0.9554 -0.8853 -1.6008
H -2.1856 3.2726 0.9942
H -0.8057 4.3826 1.0825
H -1.7785 4.2965 -0.4141
H -0.3700 0.5973 -1.5629
H -1.6703 -1.1746 -0.7562
H -1.4495 -0.1428 0.6486
H 0.2943 -1.6563 1.5271
H -1.1438 -2.6004 1.1491
H 1.0077 -3.6427 0.3300
H 2.2638 -1.6698 -0.1918
H 2.0326 -2.5682 -1.7032

**COC(=O)C(F)(F)[C@@H]1CC[C@H](Cl)CO1, C8H11ClF2O3**

Rotational constants (GHz): 1.107, 0.361, 0.332

25
COC(=O)C(F)(F)[C@@H]1CC[C@H](Cl)CO1
C -3.2617 -2.4592 -0.8461
O -2.3534 -1.9297 0.1314
C -1.0855 -1.9515 -0.2440
O -0.6603 -2.3810 -1.2826
C -0.1415 -1.3477 0.8052
F -0.8133 -0.9580 1.9030
F 0.7264 -2.3208 1.1892
C 0.6502 -0.1990 0.2089
C 1.5469 0.4946 1.2173
C 2.2241 1.6815 0.5400
C 1.2038 2.5746 -0.1498
Cl 0.2438 3.4763 1.0672
C 0.2782 1.7513 -1.0273
O -0.3188 0.6859 -0.3193
H -3.0376 -3.5053 -1.0348
H -4.2476 -2.3454 -0.4132
H -3.1757 -1.8980 -1.7724
H 1.2443 -0.6267 -0.6086
H 0.9400 0.8348 2.0553
H 2.2915 -0.2058 1.5937
H 2.9134 1.3207 -0.2297
H 2.8044 2.2608 1.2553
H 1.6952 3.3328 -0.7555
H -0.5338 2.3584 -1.4169
H 0.8669 1.3567 -1.8662

**COC(=O)C(F)(F)[C@@H]1CC[C@@](O)(OC(F)(F)F)C[C@@H](F)C1, C11H14F6O4**

Rotational constants (GHz): 0.579, 0.147, 0.131

35
COC(=O)C(F)(F)[C@@H]1CC[C@@](O)(OC(F)(F)F)C[C@@H](F)C1
C -2.4891 1.0968 -4.6535
O -2.6485 0.3391 -3.4433
C -1.9244 0.7762 -2.4255
O -1.1601 1.7045 -2.4530
C -2.2079 -0.0221 -1.1410
F -3.3234 0.5376 -0.5916
F -2.5303 -1.2999 -1.4531
C -1.0594 0.0146 -0.1578
C 0.1623 -0.7068 -0.7452
C 1.4767 -0.0834 -0.2901
C 1.8678 -0.3566 1.1512
O 2.2839 -1.6823 1.2081
O 3.0160 0.5297 1.3218
C 3.5740 0.7154 2.5194
F 2.9102 1.5972 3.2755
F 3.6610 -0.4143 3.2490
F 4.7983 1.1803 2.3461
C 0.7918 -0.0553 2.1940
C -0.4028 -0.9940 2.0918
F -0.9385 -1.1301 3.3744
C -1.5313 -0.5305 1.1928
H -3.1334 0.6168 -5.3791
H -2.7893 2.1274 -4.4872
H -1.4520 1.0695 -4.9752
H -0.8066 1.0711 -0.0572
H 0.1313 -1.7724 -0.5153
H 0.1408 -0.6312 -1.8329
H 2.3006 -0.4585 -0.8957
H 1.4301 0.9962 -0.4296
H 2.5061 -1.9066 2.1160
H 0.4865 0.9888 2.1234
H 1.2121 -0.2046 3.1882
H -0.0575 -1.9859 1.8044
H -2.2121 -1.3690 1.0438
H -2.0830 0.2425 1.7266

**COC(=O)C(F)(F)[C@@H]1CC[C@@](O)(OC(F)(F)F)C[C@H](F)C1, C11H14F6O4**

Rotational constants (GHz): 0.451, 0.196, 0.171

35
COC(=O)C(F)(F)[C@@H]1CC[C@@](O)(OC(F)(F)F)C[C@H](F)C1
C 1.2441 -3.5994 -1.1376
O 1.4992 -2.2678 -1.6137
C 0.4465 -1.6765 -2.1674
O -0.6464 -2.1611 -2.2824
C 0.7631 -0.2335 -2.5905
F 2.0860 -0.1252 -2.8678
F 0.1010 0.0041 -3.7471
C 0.3808 0.8124 -1.5502
C 1.0886 0.5405 -0.2126
C 0.3365 -0.3408 0.7847
C -0.6452 0.4118 1.6745
O -0.9759 -0.4539 2.7068
O -0.0483 1.6399 2.1952
C 0.7969 1.5989 3.2352
F 1.4152 2.7711 3.2967
F 1.7277 0.6481 3.1354
F 0.1704 1.4153 4.4005
C -1.8859 0.9136 0.9572
C -1.6394 1.7476 -0.2867
F -2.8792 2.2874 -0.6325
C -1.1437 0.9520 -1.4810
H 2.1906 -3.9505 -0.7461
H 0.4857 -3.5776 -0.3590
H 0.9033 -4.2272 -1.9556
H 0.7944 1.7372 -1.9596
H 2.0566 0.0880 -0.4223
H 1.3047 1.4954 0.2627
H -0.2404 -1.1243 0.2897
H 1.0441 -0.8409 1.4409
H -1.6965 -0.0743 3.2189
H -2.4812 0.0436 0.6779
H -2.4606 1.5153 1.6631
H -0.9841 2.5926 -0.0677
H -1.4847 1.4661 -2.3773
H -1.6239 -0.0279 -1.4825

**COC(=O)C(F)(F)CO[C@@H]1C[C@@H](F)[C@@H](O)[C@@H]1F, C9H12F4O4**

Rotational constants (GHz): 0.829, 0.248, 0.228

29
COC(=O)C(F)(F)CO[C@@H]1C[C@@H](F)[C@@H](O)[C@@H]1F
C -2.2537 3.3681 -1.3276
O -0.9745 2.7899 -1.6274
C -1.0303 1.5399 -2.0789
O -2.0245 0.8935 -2.2445
C 0.3927 1.0202 -2.3267
F 1.0402 1.8485 -3.1830
F 0.2978 -0.1848 -2.9290
C 1.1872 0.9084 -1.0387
O 0.3955 0.2841 -0.0528
C 0.5132 -1.1347 0.0155
C -0.7613 -1.6697 0.6805
C -0.4240 -1.8882 2.1547
F -0.2743 -3.2637 2.3923
C 0.9494 -1.2574 2.3615
O 1.6416 -1.7363 3.4790
C 1.6084 -1.5069 1.0123
F 2.7530 -0.7598 0.8382
H -2.0420 4.3682 -0.9709
H -2.8669 3.3974 -2.2235
H -2.7559 2.7807 -0.5640
H 1.4186 1.9129 -0.6928
H 2.1143 0.3726 -1.2398
H 0.6780 -1.5472 -0.9776
H -1.0742 -2.6175 0.2480
H -1.5641 -0.9503 0.5393
H -1.1761 -1.5373 2.8550
H 0.8357 -0.1800 2.4839
H 1.5192 -2.6897 3.5069
H 1.8769 -2.5609 0.9099